## Geometry and vibrations (calculated, isolated molecules, Å, at the energy minimum)

### CCC(F)(F)c1cc(N/C=N\O)cnc1NC, C10H14F2N4O

Frequencies (harmonic, cm-1): 28, 41, 55, 74, 82, 119, 122, 164, 176, 198, 216, 224, 234, 256, 313, 316, 331, 354, 388, 408, 434, 453, 470, 523, 541, 565, 585, 605, 634, 642, 697, 753, 784, 808, 852, 900, 914, 921, 932, 942, 997, 1020, 1062, 1084, 1117, 1130, 1154, 1162, 1207, 1214, 1257, 1272, 1281, 1319, 1327, 1339, 1363, 1370, 1384, 1421, 1433, 1454, 1475, 1487, 1490, 1509, 1518, 1519, 1539, 1556, 1627, 1676, 1732, 3032, 3051, 3064, 3113, 3113, 3132, 3136, 3151, 3174, 3200, 3226, 3636, 3638, 3865
Zero-point energy: 646.5 kJ/mol
Entropy at 298.15 K (vibrations below 60 cm^-1 counted as 60): 557.4 J/(mol K)
Rotational constants (GHz): 0.711, 0.258, 0.212

31
CCC(F)(F)c1cc(N/C=N\O)cnc1NC
C -2.1323 -1.5825 1.8078
C -1.1649 -0.8260 2.7057
C -0.7607 0.5132 2.1308
F 0.0208 1.1652 3.0613
F -1.8727 1.2905 1.9941
C -0.0275 0.4526 0.8176
C -0.6804 0.7901 -0.3484
C -0.0353 0.6503 -1.5795
N -0.6992 0.9964 -2.7626
C -0.4459 0.4421 -3.9806
N -0.9815 0.8012 -5.0893
O -1.8603 1.8878 -4.8347
C 1.2632 0.1670 -1.5630
N 1.9102 -0.1786 -0.4449
C 1.2969 -0.0438 0.7268
N 1.9912 -0.4435 1.8480
C 3.3982 -0.7747 1.7190
H -1.6723 -1.8284 0.8519
H -3.0284 -0.9951 1.6168
H -2.4334 -2.5123 2.2850
H -0.2546 -1.4028 2.8639
H -1.6114 -0.6221 3.6792
H -1.6985 1.1514 -0.3071
H -1.4097 1.7071 -2.7377
H 0.2464 -0.3846 -4.0272
H -2.2065 2.0748 -5.7081
H 1.8256 0.0622 -2.4820
H 1.7453 0.0559 2.6845
H 3.7710 -1.0435 2.7038
H 3.5187 -1.6220 1.0505
H 3.9880 0.0521 1.3186

### C=C[C@H](NC(C)=O)OC/C=C\c1ccncc1, C13H16N2O2

Frequencies (harmonic, cm-1): 9, 19, 40, 52, 65, 75, 85, 107, 121, 168, 188, 239, 261, 288, 342, 360, 386, 443, 454, 459, 482, 526, 545, 587, 625, 637, 670, 676, 695, 748, 763, 807, 863, 910, 928, 959, 979, 982, 989, 1002, 1007, 1010, 1016, 1019, 1036, 1060, 1079, 1090, 1107, 1111, 1114, 1165, 1213, 1239, 1242, 1265, 1270, 1308, 1318, 1356, 1365, 1378, 1398, 1408, 1436, 1440, 1450, 1477, 1496, 1503, 1530, 1538, 1593, 1642, 1697, 1700, 1739, 3046, 3050, 3054, 3096, 3132, 3149, 3159, 3161, 3170, 3171, 3172, 3174, 3193, 3204, 3258, 3634
Zero-point energy: 712.8 kJ/mol
Entropy at 298.15 K (vibrations below 60 cm^-1 counted as 60): 561.0 J/(mol K)
Rotational constants (GHz): 0.716, 0.316, 0.240

33
C=C[C@H](NC(C)=O)OC/C=C\c1ccncc1
C -1.4892 2.3835 3.4965
C -0.8977 1.2434 3.1518
C -0.4724 0.8893 1.7579
N 0.9497 0.5905 1.7179
C 1.4495 -0.6738 1.6963
C 2.9520 -0.7752 1.6248
O 0.7341 -1.6627 1.6887
O -0.7497 1.9622 0.9014
C -0.7361 1.6110 -0.4790
C -1.9910 0.9044 -0.8903
C -2.0568 -0.1609 -1.6945
C -0.8886 -0.8794 -2.2524
C -0.0333 -1.6168 -1.4369
C 1.0513 -2.2684 -2.0132
N 1.3341 -2.2400 -3.3182
C 0.4980 -1.5446 -4.0944
C -0.6142 -0.8614 -3.6191
H -1.7583 2.5735 4.5250
H -1.7136 3.1392 2.7593
H -0.6753 0.4828 3.8903
H -0.9763 -0.0265 1.4366
H 1.5762 1.3652 1.8536
H 3.2782 -1.5990 2.2524
H 3.4558 0.1413 1.9238
H 3.2251 -1.0044 0.5954
H -0.6656 2.5622 -1.0066
H 0.1526 1.0240 -0.7187
H -2.9117 1.3561 -0.5397
H -3.0329 -0.5278 -1.9912
H -0.2009 -1.6953 -0.3717
H 1.7227 -2.8466 -1.3907
H 0.7318 -1.5319 -5.1514
H -1.2475 -0.3139 -4.3037

### CO[C@]1(C)CCc2c(c[nH]c2[C@H](F)Nc2nnns2)C1, C12H16FN5OS

Frequencies (harmonic, cm-1): 25, 34, 48, 53, 84, 96, 110, 132, 182, 214, 222, 243, 264, 274, 289, 303, 317, 345, 348, 393, 435, 456, 515, 518, 528, 542, 560, 562, 618, 632, 639, 652, 667, 679, 702, 722, 747, 765, 777, 855, 876, 897, 931, 939, 962, 966, 1005, 1036, 1050, 1066, 1107, 1118, 1139, 1149, 1161, 1169, 1184, 1208, 1218, 1242, 1265, 1276, 1297, 1305, 1326, 1339, 1349, 1361, 1371, 1399, 1407, 1414, 1433, 1447, 1472, 1476, 1484, 1493, 1497, 1509, 1510, 1519, 1522, 1556, 1569, 1635, 3009, 3031, 3036, 3040, 3044, 3070, 3080, 3080, 3089, 3094, 3114, 3125, 3132, 3260, 3590, 3678
Zero-point energy: 751.7 kJ/mol
Entropy at 298.15 K (vibrations below 60 cm^-1 counted as 60): 576.6 J/(mol K)
Rotational constants (GHz): 0.587, 0.210, 0.186

36
CO[C@]1(C)CCc2c(c[nH]c2[C@H](F)Nc2nnns2)C1
C 1.5747 3.3004 -0.7413
O 1.4321 2.3486 0.2888
C 0.1083 2.1447 0.7898
C -0.3523 3.3513 1.5945
C 0.2386 0.9209 1.6966
C 0.8587 -0.2784 0.9777
C 0.2349 -0.4569 -0.3709
C -0.5579 0.5409 -0.9966
C -0.9386 0.0565 -2.2283
N -0.4048 -1.1918 -2.3725
C 0.3014 -1.5209 -1.2471
C 0.9941 -2.8336 -1.1367
F 0.6265 -3.5988 -2.2579
N 0.6766 -3.5126 0.0661
C -0.6115 -3.6840 0.5030
N -0.9176 -4.6787 1.3042
N -2.2258 -4.6354 1.6529
N -2.9127 -3.6876 1.1541
S -1.9567 -2.6842 0.1791
C -0.8913 1.8378 -0.3317
H 1.1595 2.9399 -1.6857
H 1.1117 4.2575 -0.4900
H 2.6424 3.4567 -0.8691
H -0.5393 4.2151 0.9567
H 0.4076 3.6167 2.3282
H -1.2791 3.1213 2.1197
H -0.7582 0.6628 2.0623
H 0.8478 1.1877 2.5609
H 0.7371 -1.1762 1.5862
H 1.9305 -0.1096 0.8638
H -1.5438 0.4945 -3.0026
H -0.5346 -1.8116 -3.1508
H 2.0788 -2.7499 -1.1878
H 1.2713 -4.2907 0.3081
H -1.8834 1.7881 0.1249
H -0.9253 2.6594 -1.0486

### CO[C@]1(C)CCc2c(c[nH]c2[C@@H](F)Nc2nnns2)C1, C12H16FN5OS

Frequencies (harmonic, cm-1): 25, 36, 49, 55, 73, 94, 118, 124, 186, 194, 222, 260, 267, 284, 289, 314, 322, 342, 368, 378, 430, 447, 481, 520, 531, 543, 562, 572, 616, 633, 640, 654, 667, 679, 700, 723, 747, 768, 776, 869, 884, 900, 939, 945, 960, 969, 1014, 1028, 1049, 1066, 1096, 1115, 1130, 1151, 1158, 1174, 1183, 1208, 1223, 1236, 1257, 1274, 1298, 1312, 1328, 1340, 1348, 1356, 1367, 1390, 1408, 1413, 1433, 1448, 1477, 1485, 1486, 1495, 1505, 1507, 1517, 1518, 1521, 1554, 1568, 1634, 3016, 3024, 3037, 3039, 3042, 3074, 3077, 3084, 3088, 3096, 3116, 3122, 3136, 3263, 3590, 3678
Zero-point energy: 751.9 kJ/mol
Entropy at 298.15 K (vibrations below 60 cm^-1 counted as 60): 578.0 J/(mol K)
Rotational constants (GHz): 0.552, 0.206, 0.179

36
CO[C@]1(C)CCc2c(c[nH]c2[C@@H](F)Nc2nnns2)C1
C -2.3322 -3.6145 -1.1542
O -2.1885 -2.2659 -1.5425
C -0.9569 -1.6284 -1.1985
C 0.2388 -2.4036 -1.7405
C -0.8631 -1.4299 0.3190
C 0.4200 -0.7117 0.7442
C 0.6449 0.4890 -0.1207
C -0.0327 0.6852 -1.3534
C 0.4126 1.8767 -1.8814
N 1.3316 2.4033 -1.0198
C 1.4763 1.5764 0.0599
C 2.4193 1.9148 1.1613
F 2.9005 3.2129 0.9184
N 1.8103 1.8291 2.4380
C 0.6083 2.4240 2.7268
N 0.3068 2.7511 3.9622
N -0.9400 3.2759 4.0341
N -1.5762 3.3737 2.9368
S -0.6645 2.7685 1.6429
C -1.0643 -0.2635 -1.8791
H -2.2860 -3.7421 -0.0705
H -3.3158 -3.9239 -1.4958
H -1.5830 -4.2588 -1.6187
H 0.0554 -2.6775 -2.7793
H 1.1353 -1.7859 -1.7038
H 0.4320 -3.3098 -1.1666
H -1.7335 -0.8478 0.6303
H -0.9154 -2.3942 0.8249
H 0.3518 -0.4275 1.7954
H 1.2688 -1.3965 0.6656
H 0.1449 2.3890 -2.7887
H 1.8019 3.2845 -1.1144
H 3.3031 1.2786 1.1777
H 2.4363 1.8275 3.2292
H -2.0698 0.1130 -1.6799
H -0.9771 -0.3918 -2.9591

### CS(=O)(=O)[C@H]1C[C@H](CN)CC[C@H]1S, C8H17NO2S2

Frequencies (harmonic, cm-1): 57, 73, 83, 134, 153, 167, 193, 201, 245, 256, 270, 288, 302, 327, 366, 380, 400, 454, 482, 507, 533, 580, 602, 706, 721, 798, 817, 849, 856, 902, 912, 938, 969, 977, 978, 992, 1047, 1056, 1086, 1090, 1121, 1133, 1156, 1166, 1198, 1229, 1246, 1274, 1294, 1322, 1333, 1336, 1351, 1352, 1360, 1369, 1388, 1393, 1398, 1437, 1456, 1470, 1490, 1496, 1508, 1517, 1670, 2701, 2989, 3022, 3029, 3042, 3046, 3056, 3064, 3073, 3076, 3096, 3101, 3113, 3168, 3184, 3505, 3589
Zero-point energy: 670.3 kJ/mol
Entropy at 298.15 K (vibrations below 60 cm^-1 counted as 60): 492.8 J/(mol K)
Rotational constants (GHz): 0.783, 0.557, 0.385

30
CS(=O)(=O)[C@H]1C[C@H](CN)CC[C@H]1S
C -3.1684 -0.6128 -0.3323
S -1.7726 -1.3361 -1.1380
O -1.7689 -0.8519 -2.4909
O -1.8006 -2.7513 -0.8845
C -0.3025 -0.6635 -0.3609
C -0.4457 0.8156 -0.0201
C 0.9012 1.4090 0.4026
C 1.8796 1.5292 -0.7641
N 1.3052 2.3208 -1.8510
C 1.4862 0.5902 1.5568
C 1.5784 -0.9019 1.2381
C 0.2348 -1.4938 0.8059
S -0.8779 -1.5666 2.2563
H -3.1920 0.4531 -0.5363
H -3.1233 -0.8161 0.7333
H -4.0268 -1.1038 -0.7860
H 0.4048 -0.7800 -1.1905
H -1.1493 0.9198 0.8082
H -0.8533 1.3660 -0.8683
H 0.7106 2.4264 0.7506
H 2.2123 0.5369 -1.0898
H 2.7677 2.0500 -0.4038
H 0.6535 1.7671 -2.3923
H 2.0308 2.6069 -2.4934
H 0.8582 0.7287 2.4408
H 2.4771 0.9677 1.8165
H 2.2893 -1.0656 0.4251
H 1.9492 -1.4525 2.1021
H 0.3707 -2.5218 0.4801
H -1.6283 -2.5697 1.7856